**Tautomeric equilibria (calculated, isolated molecules, 298.15 K, ±0.4 to 0.9 kcal/mol)**

{"tautomer_a": "CC(=O)ONc1ccc(C(O)=Nc2cccnc2)cc1", "tautomer_b": "C=C(O)ONc1ccc(C(=O)Nc2cccnc2)cc1", "delta_h_a_to_b_kcal_per_mol": 15.2, "delta_g_a_to_b_kcal_per_mol": 16.0}
{"tautomer_a": "CC(=O)ONc1ccc(C(O)=Nc2cccnc2)cc1", "tautomer_b": "CC(=O)ON=C1C=CC(C(O)=Nc2cccnc2)C=C1", "delta_h_a_to_b_kcal_per_mol": 20.6, "delta_g_a_to_b_kcal_per_mol": 21.0}
{"tautomer_a": "CC(=O)ONc1ccc(C(O)=Nc2cccnc2)cc1", "tautomer_b": "CC(=O)ON=C1C=CC(C(=O)Nc2cccnc2)C=C1", "delta_h_a_to_b_kcal_per_mol": 8.2, "delta_g_a_to_b_kcal_per_mol": 8.7}
{"tautomer_a": "CC(=O)ONc1ccc(C(O)=Nc2cccnc2)cc1", "tautomer_b": "C=C(O)ON=C1C=CC(C(O)=Nc2cccnc2)C=C1", "delta_h_a_to_b_kcal_per_mol": 41.6, "delta_g_a_to_b_kcal_per_mol": 42.9}
{"tautomer_a": "CC(=O)Oc1nc[nH]c1N(C)C", "tautomer_b": "C=C(O)Oc1[nH]cnc1N(C)C", "delta_h_a_to_b_kcal_per_mol": 22.1, "delta_g_a_to_b_kcal_per_mol": 23.3}
{"tautomer_a": "CC(=O)Oc1nc[nH]c1N(C)C", "tautomer_b": "CC(=O)Oc1[nH]cnc1N(C)C", "delta_h_a_to_b_kcal_per_mol": 1.3, "delta_g_a_to_b_kcal_per_mol": 1.2}
{"tautomer_a": "CC(=O)Oc1nc[nH]c1N(C)C", "tautomer_b": "C=C(O)Oc1nc[nH]c1N(C)C", "delta_h_a_to_b_kcal_per_mol": 22.8, "delta_g_a_to_b_kcal_per_mol": 23.5}
{"tautomer_a": "CC(=O)Sc1cccc(P(C)C)n1", "tautomer_b": "C=C(O)Sc1cccc(P(C)C)n1", "delta_h_a_to_b_kcal_per_mol": 13.0, "delta_g_a_to_b_kcal_per_mol": 14.3}
{"tautomer_a": "CC(=O)Sc1cnoc1", "tautomer_b": "C=C(O)Sc1cnoc1", "delta_h_a_to_b_kcal_per_mol": 19.4, "delta_g_a_to_b_kcal_per_mol": 19.7}
{"tautomer_a": "CC(=O)Sc1nnns1", "tautomer_b": "C=C(O)Sc1nnns1", "delta_h_a_to_b_kcal_per_mol": 17.6, "delta_g_a_to_b_kcal_per_mol": 18.4}
{"tautomer_a": "CC(=O)c1[nH]c(CN)nc1NCC(N)=O", "tautomer_b": "CC(O)=C1N=C(CN)N=C1NCC(=N)O", "delta_h_a_to_b_kcal_per_mol": 25.1, "delta_g_a_to_b_kcal_per_mol": 26.1}
{"tautomer_a": "CC(=O)c1[nH]c(CN)nc1NCC(N)=O", "tautomer_b": "CC(O)=C1NC(CN)=NC1=NCC(N)=O", "delta_h_a_to_b_kcal_per_mol": 11.9, "delta_g_a_to_b_kcal_per_mol": 12.2}
{"tautomer_a": "CC(=O)c1[nH]c(CN)nc1NCC(N)=O", "tautomer_b": "CC(=O)C1NC(CN)=NC1=NCC(N)=O", "delta_h_a_to_b_kcal_per_mol": 13.2, "delta_g_a_to_b_kcal_per_mol": 13.0}
{"tautomer_a": "CC(=O)c1[nH]c(CN)nc1NCC(N)=O", "tautomer_b": "CC(O)=C1N=C(CN)NC1=NC=C(N)O", "delta_h_a_to_b_kcal_per_mol": 28.5, "delta_g_a_to_b_kcal_per_mol": 29.3}
{"tautomer_a": "CC(=O)c1[nH]cnc1F", "tautomer_b": "C=C(O)C1N=CN=C1F", "delta_h_a_to_b_kcal_per_mol": 31.2, "delta_g_a_to_b_kcal_per_mol": 31.7}
{"tautomer_a": "CC(=O)c1[nH]cnc1F", "tautomer_b": "CC(=O)c1nc[nH]c1F", "delta_h_a_to_b_kcal_per_mol": 8.3, "delta_g_a_to_b_kcal_per_mol": 8.1}
{"tautomer_a": "CC(=O)c1[nH]cnc1F", "tautomer_b": "CC(O)=C1N=CN=C1F", "delta_h_a_to_b_kcal_per_mol": 12.8, "delta_g_a_to_b_kcal_per_mol": 13.2}
{"tautomer_a": "CC(=O)c1[nH]cnc1F", "tautomer_b": "C=C(O)c1nc[nH]c1F", "delta_h_a_to_b_kcal_per_mol": 18.5, "delta_g_a_to_b_kcal_per_mol": 19.1}
{"tautomer_a": "CC(=O)c1[nH]ncc1NNC(C(O)F)[N+](=O)[O-]", "tautomer_b": "CC(=O)C1NNC=C1N=NC(C(O)F)=[N+]([O-])O", "delta_h_a_to_b_kcal_per_mol": 40.6, "delta_g_a_to_b_kcal_per_mol": 41.0}
{"tautomer_a": "CC(=O)c1[nH]ncc1NNC(C(O)F)[N+](=O)[O-]", "tautomer_b": "CC(O)=C1NN=CC1=NNC(C(O)F)=[N+]([O-])O", "delta_h_a_to_b_kcal_per_mol": 34.1, "delta_g_a_to_b_kcal_per_mol": 34.0}
{"tautomer_a": "CC(=O)c1[nH]ncc1NNC(C(O)F)[N+](=O)[O-]", "tautomer_b": "CC(O)=C1N=NC=C1NNC(C(O)F)[N+](=O)[O-]", "delta_h_a_to_b_kcal_per_mol": 28.2, "delta_g_a_to_b_kcal_per_mol": 28.0}
{"tautomer_a": "CC(=O)c1[nH]ncc1NNC(C(O)F)[N+](=O)[O-]", "tautomer_b": "CC(=O)c1n[nH]cc1NNC(C(O)F)[N+](=O)[O-]", "delta_h_a_to_b_kcal_per_mol": -1.6, "delta_g_a_to_b_kcal_per_mol": -1.7}
{"tautomer_a": "CC(=O)c1[nH]nnc1C", "tautomer_b": "C=C(O)c1n[nH]nc1C", "delta_h_a_to_b_kcal_per_mol": 7.6, "delta_g_a_to_b_kcal_per_mol": 8.5}
{"tautomer_a": "CC(=O)c1[nH]nnc1C", "tautomer_b": "C=C(O)c1[nH]nnc1C", "delta_h_a_to_b_kcal_per_mol": 12.1, "delta_g_a_to_b_kcal_per_mol": 12.8}
{"tautomer_a": "CC(=O)c1[nH]nnc1C", "tautomer_b": "C=C(O)C1N=NN=C1C", "delta_h_a_to_b_kcal_per_mol": 36.8, "delta_g_a_to_b_kcal_per_mol": 37.1}
{"tautomer_a": "CC(=O)c1[nH]nnc1C", "tautomer_b": "CC(=O)C1N=NN=C1C", "delta_h_a_to_b_kcal_per_mol": 24.8, "delta_g_a_to_b_kcal_per_mol": 24.7}
{"tautomer_a": "CC(=O)c1c(Br)cnc2cc3cncnc3cc12", "tautomer_b": "C=C(O)c1c(Br)cnc2cc3cncnc3cc12", "delta_h_a_to_b_kcal_per_mol": 10.4, "delta_g_a_to_b_kcal_per_mol": 11.0}
{"tautomer_a": "CC(=O)c1c(C)cc(NN)c2[nH]nnc12", "tautomer_b": "C=C(O)c1c(C)cc(NN)c2n[nH]nc12", "delta_h_a_to_b_kcal_per_mol": 11.5, "delta_g_a_to_b_kcal_per_mol": 12.1}
{"tautomer_a": "CC(=O)c1c(C)cc(NN)c2[nH]nnc12", "tautomer_b": "C=c1cc(NN)c2nn[nH]c2c1=C(C)O", "delta_h_a_to_b_kcal_per_mol": 23.9, "delta_g_a_to_b_kcal_per_mol": 24.4}
{"tautomer_a": "CC(=O)c1c(C)cc(NN)c2[nH]nnc12", "tautomer_b": "CC(=O)C1=C(C)CC(=NN)c2n[nH]nc21", "delta_h_a_to_b_kcal_per_mol": 7.5, "delta_g_a_to_b_kcal_per_mol": 7.1}
{"tautomer_a": "CC(=O)c1c(C)cc(NN)c2[nH]nnc12", "tautomer_b": "C=C(O)c1c(C)cc(=NN)c2n[nH][nH]c1-2", "delta_h_a_to_b_kcal_per_mol": 39.2, "delta_g_a_to_b_kcal_per_mol": 39.9}